## Conformers of NC(=O)C/C(O)=C\c1ccc(C(F)(F)F)cc1 (calculated, isolated molecules, atoms numbered as in the SMILES, hydrogens last, from a machine-learned potential, ±0.4 kJ/mol)

conformer: shape | relative energy (kJ/mol)
- 1: H18-N1-C2-O3 -176°; N1-C2-C4-C5 -133°; C2-C4-C5-O6 -47°; C4-C5-O6-H22 21°; C5-C7-C8-C9 -137°; hydrogen bond O6-H···O3 1.80 Å | 0.00
- 2: H18-N1-C2-O3 -2°; N1-C2-C4-C5 -133°; C2-C4-C5-O6 -48°; C4-C5-O6-H22 21°; C5-C7-C8-C9 45°; hydrogen bond O6-H···O3 1.81 Å | 0.22
- 3: H18-N1-C2-O3 -179°; N1-C2-C4-C5 131°; C2-C4-C5-O6 56°; C4-C5-O6-H22 -27°; C5-C7-C8-C9 50°; hydrogen bond O6-H···O3 1.87 Å | 1.76
- 4: H18-N1-C2-O3 167°; N1-C2-C4-C5 65°; C2-C4-C5-O6 -80°; C4-C5-O6-H22 177°; C5-C7-C8-C9 -36° | 4.31